# Bond strengths (computed, isolated molecules, 298.15 K, machine-learned potential, ±1.9 kJ/mol)

## CC(C#N)N(C)C

{"bond": "C-C", "radicals_formed": "[CH3] (methyl radical) + CN(C)[CH]C#N", "bond_dissociation_enthalpy_kj_per_mol": 304.9}
{"bond": "C-C", "radicals_formed": "C[CH]N(C)C + [C]#N", "bond_dissociation_enthalpy_kj_per_mol": 470.9}
{"bond": "C-N", "radicals_formed": "C[CH]C#N + C[N]C", "bond_dissociation_enthalpy_kj_per_mol": 297.7}
{"bond": "C-N", "radicals_formed": "C[N]C(C)C#N + [CH3] (methyl radical)", "bond_dissociation_enthalpy_kj_per_mol": 337.2}
{"bond": "C-H", "radicals_formed": "[CH2]C(C#N)N(C)C + [H] (hydrogen atom)", "bond_dissociation_enthalpy_kj_per_mol": 429.4}
{"bond": "C-H", "radicals_formed": "C[C](C#N)N(C)C + [H] (hydrogen atom)", "bond_dissociation_enthalpy_kj_per_mol": 347.2}
{"bond": "C-H", "radicals_formed": "[CH2]N(C)C(C)C#N + [H] (hydrogen atom)", "bond_dissociation_enthalpy_kj_per_mol": 394.2}

## CC(C#N)P(C)C

{"bond": "C-C", "radicals_formed": "[CH3] (methyl radical) + CP(C)[CH]C#N", "bond_dissociation_enthalpy_kj_per_mol": 329.2}
{"bond": "C-C", "radicals_formed": "C[CH]P(C)C + [C]#N", "bond_dissociation_enthalpy_kj_per_mol": 490.8}
{"bond": "C-P", "radicals_formed": "C[CH]C#N + C[P]C", "bond_dissociation_enthalpy_kj_per_mol": 275.2}
{"bond": "C-P", "radicals_formed": "C[P]C(C)C#N + [CH3] (methyl radical)", "bond_dissociation_enthalpy_kj_per_mol": 318.1}
{"bond": "C-H", "radicals_formed": "[CH2]C(C#N)P(C)C + [H] (hydrogen atom)", "bond_dissociation_enthalpy_kj_per_mol": 423.7}
{"bond": "C-H", "radicals_formed": "C[C](C#N)P(C)C + [H] (hydrogen atom)", "bond_dissociation_enthalpy_kj_per_mol": 369.8}
{"bond": "C-H", "radicals_formed": "[CH2]P(C)C(C)C#N + [H] (hydrogen atom)", "bond_dissociation_enthalpy_kj_per_mol": 413.5}

## CC(C#N)S(C)(=O)=O

{"bond": "C-C", "radicals_formed": "[CH3] (methyl radical) + CS(=O)(=O)[CH]C#N", "bond_dissociation_enthalpy_kj_per_mol": 362.6}
{"bond": "C-C", "radicals_formed": "C[CH]S(C)(=O)=O + [C]#N", "bond_dissociation_enthalpy_kj_per_mol": 484.0}
{"bond": "C-S", "radicals_formed": "C[CH]C#N + C[S](=O)=O", "bond_dissociation_enthalpy_kj_per_mol": 247.5}
{"bond": "C-S", "radicals_formed": "CC(C#N)[S](=O)=O + [CH3] (methyl radical)", "bond_dissociation_enthalpy_kj_per_mol": 309.7}
{"bond": "C-H", "radicals_formed": "[CH2]C(C#N)S(C)(=O)=O + [H] (hydrogen atom)", "bond_dissociation_enthalpy_kj_per_mol": 428.2}
{"bond": "C-H", "radicals_formed": "C[C](C#N)S(C)(=O)=O + [H] (hydrogen atom)", "bond_dissociation_enthalpy_kj_per_mol": 386.4}
{"bond": "C-H", "radicals_formed": "[CH2]S(=O)(=O)C(C)C#N + [H] (hydrogen atom)", "bond_dissociation_enthalpy_kj_per_mol": 438.9}

## CC(C#N)[N+](=O)[O-]

{"bond": "C-C", "radicals_formed": "[CH3] (methyl radical) + N#C[CH][N+](=O)[O-]", "bond_dissociation_enthalpy_kj_per_mol": 357.8}
{"bond": "C-C", "radicals_formed": "C[CH][N+](=O)[O-] + [C]#N", "bond_dissociation_enthalpy_kj_per_mol": 450.4}
{"bond": "C-H", "radicals_formed": "[CH2]C(C#N)[N+](=O)[O-] + [H] (hydrogen atom)", "bond_dissociation_enthalpy_kj_per_mol": 434.4}
{"bond": "C-H", "radicals_formed": "C[C](C#N)[N+](=O)[O-] + [H] (hydrogen atom)", "bond_dissociation_enthalpy_kj_per_mol": 374.0}
{"bond": "C-N", "radicals_formed": "C[CH]C#N + O=[N+][O-]", "bond_dissociation_enthalpy_kj_per_mol": 189.9}

## CC(C#N)[Si](C)(C)C

{"bond": "C-C", "radicals_formed": "[CH3] (methyl radical) + C[Si](C)(C)[CH]C#N", "bond_dissociation_enthalpy_kj_per_mol": 335.1}
{"bond": "C-C", "radicals_formed": "C[CH][Si](C)(C)C + [C]#N", "bond_dissociation_enthalpy_kj_per_mol": 501.4}
{"bond": "C-Si", "radicals_formed": "C[CH]C#N + C[Si](C)C", "bond_dissociation_enthalpy_kj_per_mol": 349.9}
{"bond": "C-Si", "radicals_formed": "CC(C#N)[Si](C)C + [CH3] (methyl radical)", "bond_dissociation_enthalpy_kj_per_mol": 390.1}
{"bond": "C-H", "radicals_formed": "[CH2]C(C#N)[Si](C)(C)C + [H] (hydrogen atom)", "bond_dissociation_enthalpy_kj_per_mol": 418.1}
{"bond": "C-H", "radicals_formed": "C[C](C#N)[Si](C)(C)C + [H] (hydrogen atom)", "bond_dissociation_enthalpy_kj_per_mol": 375.5}
{"bond": "C-H", "radicals_formed": "[CH2][Si](C)(C)C(C)C#N + [H] (hydrogen atom)", "bond_dissociation_enthalpy_kj_per_mol": 424.3}

## CC(C#N)c1cccs1

{"bond": "C-C", "radicals_formed": "[CH3] (methyl radical) + N#C[CH]c1cccs1", "bond_dissociation_enthalpy_kj_per_mol": 287.0}
{"bond": "C-C", "radicals_formed": "C[CH]c1cccs1 + [C]#N", "bond_dissociation_enthalpy_kj_per_mol": 427.3}
{"bond": "C-C", "radicals_formed": "C[CH]C#N + [c]1cccs1", "bond_dissociation_enthalpy_kj_per_mol": 405.7}
{"bond": "C-H", "radicals_formed": "[CH2]C(C#N)c1cccs1 + [H] (hydrogen atom)", "bond_dissociation_enthalpy_kj_per_mol": 432.1}
{"bond": "C-H", "radicals_formed": "C[C](C#N)c1cccs1 + [H] (hydrogen atom)", "bond_dissociation_enthalpy_kj_per_mol": 322.2}
{"bond": "C-H", "radicals_formed": "CC(C#N)c1[c]ccs1 + [H] (hydrogen atom)", "bond_dissociation_enthalpy_kj_per_mol": 484.1}
{"bond": "C-H", "radicals_formed": "CC(C#N)c1c[c]cs1 + [H] (hydrogen atom)", "bond_dissociation_enthalpy_kj_per_mol": 481.8}
{"bond": "C-H", "radicals_formed": "CC(C#N)c1cc[c]s1 + [H] (hydrogen atom)", "bond_dissociation_enthalpy_kj_per_mol": 490.7}

## CC(C)(C)CC(F)C#N

{"bond": "C-C", "radicals_formed": "[CH3] (methyl radical) + C[C](C)CC(F)C#N", "bond_dissociation_enthalpy_kj_per_mol": 359.7}
{"bond": "C-C", "radicals_formed": "C[C](C)C (tert-butyl radical) + [CH2]C(F)C#N", "bond_dissociation_enthalpy_kj_per_mol": 368.6}
{"bond": "C-C", "radicals_formed": "[CH2]C(C)(C)C + N#C[CH]F", "bond_dissociation_enthalpy_kj_per_mol": 354.1}
{"bond": "C-F", "radicals_formed": "CC(C)(C)C[CH]C#N + [F] (fluorine atom)", "bond_dissociation_enthalpy_kj_per_mol": 414.9}
{"bond": "C-C", "radicals_formed": "CC(C)(C)C[CH]F + [C]#N", "bond_dissociation_enthalpy_kj_per_mol": 478.6}
{"bond": "C-H", "radicals_formed": "[CH2]C(C)(C)CC(F)C#N + [H] (hydrogen atom)", "bond_dissociation_enthalpy_kj_per_mol": 428.9}
{"bond": "C-H", "radicals_formed": "CC(C)(C)[CH]C(F)C#N + [H] (hydrogen atom)", "bond_dissociation_enthalpy_kj_per_mol": 417.8}
{"bond": "C-H", "radicals_formed": "CC(C)(C)C[C](F)C#N + [H] (hydrogen atom)", "bond_dissociation_enthalpy_kj_per_mol": 373.6}

## CC(C)C#N

{"bond": "C-C", "radicals_formed": "[CH3] (methyl radical) + C[CH]C#N", "bond_dissociation_enthalpy_kj_per_mol": 342.1}
{"bond": "C-C", "radicals_formed": "C[CH]C (isopropyl radical) + [C]#N", "bond_dissociation_enthalpy_kj_per_mol": 499.2}
{"bond": "C-H", "radicals_formed": "[CH2]C(C)C#N + [H] (hydrogen atom)", "bond_dissociation_enthalpy_kj_per_mol": 431.6}
{"bond": "C-H", "radicals_formed": "C[C](C)C#N + [H] (hydrogen atom)", "bond_dissociation_enthalpy_kj_per_mol": 375.3}